A distorted molecule: computed positions (Å) and forces (eV/Å, ±0.009); atoms in the order of the SMILES, hydrogens last

# C#C[C@H](O)/C=C\C(=O)CC=C

Energy above the relaxed shape: 3.808 eV

{"atoms": ["C", "C", "C", "O", "C", "C", "C", "O", "C", "C", "C", "H", "H", "H", "H", "H", "H", "H", "H", "H", "H"],
 "positions": [[-3.84, -0.481, 3.149], [-2.707, -0.505, 2.546], [-1.437, -0.723, 1.738], [-0.542, -1.302, 2.527], [-1.031, 0.646, 0.998], [-0.28, 0.579, -0.061], [0.517, -0.681, -0.681], [0.555, -1.614, -0.114], [1.112, -0.271, -1.878], [2.39, 0.405, -1.897], [2.524, 1.676, -2.391], [-4.65, -0.163, 3.648], [-1.791, -1.427, 0.92], [0.166, -1.699, 1.952], [-1.504, 1.489, 1.307], [0.037, 1.531, -0.452], [0.466, 0.05, -2.652], [1.286, -1.432, -2.326], [3.186, -0.13, -1.226], [1.796, 2.07, -2.806], [3.507, 2.107, -2.121]],
 "forces": [[7.633, -0.561, -4.23], [-4.208, 0.061, 2.115], [-3.872, 1.482, -2.279], [3.41, -1.514, 0.795], [-0.613, -4.851, 1.398], [2.328, -0.096, -1.648], [-3.956, 13.658, -1.326], [1.088, -12.08, 6.138], [1.972, -5.519, -5.466], [1.833, 1.297, 1.817], [7.84, -5.94, 5.473], [-2.38, 0.652, 1.458], [0.494, 0.713, 0.596], [-1.075, 0.647, 0.784], [-0.983, 2.431, 1.014], [-0.077, 0.241, -0.65], [-1.133, 1.065, -0.175], [0.156, 2.528, 0.615], [-1.197, 1.35, -1.586], [-6.312, 4.107, -3.963], [-0.951, 0.333, -0.879]]}